**Electron affinities of radicals (calculated, gas phase, 298.15 K, ±0.02 eV)**

| radical | anion | electron affinity (eV) |
| --- | --- | --- |
| C[Si](C)(C)CC(=N)B([O])O | C[Si](C)(C)CC(=N)B([O-])O | 3.097 |